Calculated isomers (isolated molecules, 298.15 K)

**C16H24N2O4S (±0.3 kcal/mol)**

| isomer | relative enthalpy (kcal/mol) |
| --- | --- |
| O=C(C[C@@H]1CCCCN[C@H]1S(=O)(=O)c1cocn1)C1CCCC1 | 0.0 |
| O=C(C[C@@H]1CCCCN[C@@H]1S(=O)(=O)c1cocn1)C1CCCC1 | 0.5 |

**C8H11NOSi (±0.5 kcal/mol)**

| isomer | relative enthalpy (kcal/mol) |
| --- | --- |
| CC(=O)Nc1ccc([SiH3])cc1 | 0.0 |
| C=C[SiH2]OCc1ccncc1 | 6.7 |
| O=C[C@@H]([SiH3])Cc1ccncc1 | 21.5 |
| O/C(=C\c1ccncc1)C[SiH3] | 22.9 |
| c1cc([SiH2]C[C@@H]2CO2)ccn1 | 39.2 |
| O/N=C(\C[SiH3])c1ccccc1 | 43.0 |

**C12H10F3NO (±0.7 kcal/mol)**

| isomer | relative enthalpy (kcal/mol) |
| --- | --- |
| Cc1ccc2ncc(COC(F)(F)F)cc2c1 | 0.0 |
| COc1c(C(F)(F)F)ccc2ccc(N)cc12 | 6.9 |
| CCOc1cc(C(F)(F)F)c2cnccc2c1 | 8.7 |

**C11H18BN3O4S2 (±0.3 kcal/mol)**

| isomer | relative enthalpy (kcal/mol) |
| --- | --- |
| O=C(c1cccs1)N(O)[C@@H](CB(O)O)S[C@H]1CCNCN1 | 0.0 |
| O=C(c1cccs1)N(O)[C@@H](CB(O)O)S[C@@H]1CCNCN1 | 3.9 |